**Tautomeric equilibria (computed, gas phase, 298.15 K, from a machine-learned potential, ±0.03 eV)**

tautomer A: tautomer B; ΔH (A to B) (eV); ΔG (A to B) (eV)
CC(=O)OCOC(=O)NCS(C)(=O)=O: C=C(O)OCOC(=O)NCS(C)(=O)=O; 1.141; 1.174
CC(=O)OCOC(=O)NCS(C)(=O)=O: C=C(O)OCOC(O)=NCS(C)(=O)=O; 1.809; 1.884
CC(=O)OCOC(=O)NCS(C)(=O)=O: CC(=O)OCOC(O)=NCS(C)(=O)=O; 0.784; 0.801
COC(=O)C1CCC(SC)CC1: COC(O)=C1CCC(SC)CC1; 1.208; 1.191
CCc1ccc(N(C(=O)OC)S(=O)(=O)c2nn[nH]n2)[nH]1: CCc1ccc(N(C(=O)OC)S(=O)(=O)c2nnn[nH]2)[nH]1; -0.076; -0.077
CCc1ccc2nc(CN)[nH]c2c1: CCc1ccc2[nH]c(CN)nc2c1; 0.004; 0.007